Vibrations, calculated (isolated molecules, harmonic):

CS[C@H]1C[C@@]2(SC)CCCC[C@H]2N1/C=C/C(F)(F)F, C13H20F3NS2

Frequencies (harmonic, cm-1): 23, 28, 59, 62, 79, 86, 107, 111, 144, 164, 181, 186, 190, 208, 216, 250, 270, 306, 329, 340, 353, 392, 414, 421, 446, 452, 493, 516, 559, 578, 584, 612, 682, 713, 737, 748, 775, 782, 804, 834, 881, 894, 906, 932, 954, 956, 969, 978, 979, 986, 991, 1015, 1038, 1066, 1085, 1102, 1135, 1143, 1144, 1160, 1173, 1206, 1210, 1245, 1273, 1287, 1295, 1312, 1316, 1320, 1338, 1341, 1354, 1356, 1365, 1370, 1382, 1386, 1388, 1392, 1447, 1474, 1475, 1484, 1485, 1492, 1493, 1495, 1500, 1512, 1712, 3018, 3028, 3034, 3036, 3041, 3044, 3044, 3049, 3062, 3080, 3084, 3086, 3091, 3118, 3133, 3133, 3142, 3147, 3189, 3212
Zero-point energy: 200.4 kcal/mol
Entropy at 298.15 K (vibrations below 60 cm^-1 counted as 60): 611.1 J/(mol K)
Rotational constants (GHz): 0.381, 0.210, 0.183

CS[C@H]1C[C@H]2[C@](C#N)(CN(C(N)=O)S1)SC[C@@]2(C(=O)O)S(N)(=O)=O, C11H16N4O5S4

Frequencies (harmonic, cm-1): 37, 51, 62, 66, 73, 84, 94, 101, 102, 121, 140, 154, 159, 173, 178, 190, 212, 223, 232, 256, 269, 278, 302, 321, 337, 340, 352, 383, 393, 402, 422, 446, 468, 476, 494, 500, 508, 518, 540, 557, 586, 610, 640, 659, 692, 696, 710, 727, 740, 745, 759, 766, 801, 811, 873, 883, 920, 929, 939, 978, 984, 1005, 1012, 1031, 1070, 1083, 1090, 1105, 1113, 1152, 1171, 1174, 1196, 1203, 1222, 1239, 1265, 1286, 1308, 1322, 1354, 1356, 1376, 1381, 1392, 1399, 1403, 1418, 1470, 1471, 1472, 1486, 1489, 1600, 1604, 1771, 1831, 2276, 3046, 3060, 3063, 3065, 3067, 3071, 3119, 3138, 3141, 3150, 3150, 3513, 3581, 3595, 3626, 3728
Zero-point energy: 184.7 kcal/mol
Entropy at 298.15 K (vibrations below 60 cm^-1 counted as 60): 695.8 J/(mol K)
Rotational constants (GHz): 0.295, 0.156, 0.130

CS[C@H]1C[C@@H]2[C@](C#N)(CN(C(N)=O)S1)SC[C@]2(C(=O)O)S(N)(=O)=O, C11H16N4O5S4

Frequencies (harmonic, cm-1): 30, 42, 52, 64, 74, 86, 94, 103, 115, 124, 133, 146, 154, 171, 182, 200, 205, 224, 231, 254, 259, 272, 275, 285, 295, 329, 336, 356, 369, 401, 429, 441, 458, 477, 498, 516, 520, 523, 539, 562, 575, 591, 603, 633, 644, 678, 700, 715, 726, 756, 759, 766, 776, 806, 830, 875, 903, 932, 965, 978, 989, 994, 1022, 1024, 1076, 1080, 1096, 1106, 1115, 1148, 1159, 1179, 1189, 1204, 1212, 1216, 1239, 1277, 1298, 1321, 1350, 1353, 1364, 1387, 1393, 1405, 1411, 1425, 1468, 1476, 1490, 1495, 1502, 1569, 1612, 1770, 1792, 2273, 3040, 3046, 3070, 3076, 3085, 3087, 3131, 3132, 3146, 3164, 3169, 3492, 3606, 3610, 3742, 3754
Zero-point energy: 184.2 kcal/mol
Entropy at 298.15 K (vibrations below 60 cm^-1 counted as 60): 700.6 J/(mol K)
Rotational constants (GHz): 0.264, 0.180, 0.132

CS[C@H]1C[C@H]2[C@@H](CCO1)[C@@H](CO)[C@H](B(O)O)C[C@@H]2/C=N\OCO, C14H26BNO6S

Frequencies (harmonic, cm-1): 23, 37, 47, 56, 60, 66, 80, 104, 109, 121, 131, 143, 150, 164, 187, 199, 206, 219, 233, 258, 271, 285, 297, 308, 334, 345, 359, 375, 386, 428, 458, 469, 502, 509, 526, 550, 558, 584, 605, 640, 659, 675, 729, 744, 771, 797, 804, 830, 836, 873, 884, 899, 917, 928, 945, 967, 976, 980, 988, 1015, 1026, 1046, 1049, 1058, 1060, 1071, 1079, 1094, 1113, 1114, 1126, 1132, 1142, 1161, 1168, 1172, 1187, 1223, 1242, 1245, 1250, 1256, 1287, 1294, 1298, 1305, 1318, 1325, 1346, 1348, 1351, 1356, 1358, 1373, 1378, 1379, 1386, 1396, 1403, 1406, 1408, 1423, 1429, 1442, 1448, 1456, 1474, 1478, 1486, 1494, 1500, 1519, 1525, 1548, 1686, 2977, 2992, 3009, 3018, 3023, 3025, 3033, 3046, 3047, 3047, 3049, 3056, 3062, 3065, 3070, 3084, 3090, 3096, 3121, 3138, 3152, 3157, 3743, 3841, 3846, 3892
Zero-point energy: 261.5 kcal/mol
Entropy at 298.15 K (vibrations below 60 cm^-1 counted as 60): 691.8 J/(mol K)
Rotational constants (GHz): 0.273, 0.175, 0.121

CS[C@H]1C[C@H]2[C@H](F)CCN[C@H]2C[C@@H]1C(C)(C)C, C14H26FNS

Frequencies (harmonic, cm-1): 44, 53, 71, 88, 107, 131, 154, 164, 210, 223, 237, 241, 273, 277, 293, 319, 335, 351, 360, 371, 393, 406, 422, 432, 441, 479, 501, 532, 582, 590, 645, 728, 744, 780, 806, 818, 874, 887, 912, 930, 944, 951, 956, 959, 973, 976, 994, 1005, 1038, 1039, 1049, 1065, 1078, 1094, 1121, 1126, 1150, 1161, 1185, 1188, 1198, 1208, 1234, 1252, 1259, 1267, 1287, 1300, 1312, 1320, 1332, 1340, 1347, 1352, 1360, 1380, 1381, 1401, 1403, 1405, 1407, 1423, 1427, 1434, 1476, 1481, 1486, 1488, 1491, 1492, 1493, 1496, 1504, 1515, 1518, 1519, 1522, 2948, 2998, 3021, 3024, 3027, 3028, 3032, 3036, 3039, 3046, 3048, 3056, 3079, 3091, 3092, 3098, 3100, 3106, 3106, 3107, 3112, 3115, 3123, 3126, 3142, 3530
Zero-point energy: 243.0 kcal/mol
Entropy at 298.15 K (vibrations below 60 cm^-1 counted as 60): 560.5 J/(mol K)
Rotational constants (GHz): 0.568, 0.317, 0.225

CS[C@H]1C[C@H]2[C@@H](F)CCN[C@H]2C[C@@H]1C(C)(C)C, C14H26FNS

Frequencies (harmonic, cm-1): 45, 67, 85, 108, 129, 153, 162, 199, 204, 213, 234, 242, 266, 279, 295, 308, 330, 347, 365, 371, 388, 398, 426, 440, 445, 476, 496, 531, 599, 633, 671, 720, 754, 783, 813, 841, 869, 879, 914, 944, 947, 950, 953, 963, 972, 975, 991, 1009, 1029, 1036, 1052, 1059, 1076, 1090, 1116, 1128, 1135, 1168, 1174, 1195, 1209, 1227, 1240, 1257, 1268, 1277, 1280, 1298, 1319, 1330, 1340, 1347, 1352, 1357, 1366, 1376, 1391, 1396, 1398, 1399, 1404, 1420, 1426, 1432, 1474, 1476, 1484, 1490, 1493, 1495, 1498, 1499, 1509, 1510, 1513, 1522, 1535, 2909, 2933, 3014, 3019, 3022, 3024, 3024, 3028, 3032, 3035, 3046, 3061, 3067, 3086, 3089, 3093, 3093, 3099, 3114, 3114, 3117, 3120, 3135, 3142, 3151, 3521
Zero-point energy: 243.2 kcal/mol
Entropy at 298.15 K (vibrations below 60 cm^-1 counted as 60): 551.6 J/(mol K)
Rotational constants (GHz): 0.636, 0.297, 0.245